Conformers, computed (isolated molecules, atoms numbered as in the SMILES, hydrogens last, machine-learned potential, ±0.1 kcal/mol):

CC(=O)n1nnnc1/C=N\O:

conformer	shape	energy above the lowest (kcal/mol)
1	C1-C2-N4-N5 0°; N7-C8-C9-N10 0°; C9-N10-O11-H16 0°; hydrogen bond O11-H···N7 1.79 Å	0.00
2	C1-C2-N4-N5 -17°; N7-C8-C9-N10 123°; C9-N10-O11-H16 179°	2.29
3	C1-C2-N4-N5 -1°; N7-C8-C9-N10 1°; C9-N10-O11-H16 -180°	2.98
4	C1-C2-N4-N5 127°; N7-C8-C9-N10 143°; C9-N10-O11-H16 -176°	6.47

O=C[C@@H](/C=C/C(F)F)C(F)F:

conformer	shape	energy above the lowest (kcal/mol)
1	O1-C2-C3-C4 8°; C2-C3-C4-C5 -131°; C4-C5-C6-F7 119°; C2-C3-C9-F10 -58°	0.00
2	O1-C2-C3-C4 -101°; C2-C3-C4-C5 23°; C4-C5-C6-F7 5°; C2-C3-C9-F10 67°	0.47
3	O1-C2-C3-C4 25°; C2-C3-C4-C5 124°; C4-C5-C6-F7 124°; C2-C3-C9-F10 -56°	1.01
4	O1-C2-C3-C4 4°; C2-C3-C4-C5 -123°; C4-C5-C6-F7 122°; C2-C3-C9-F10 174°	1.03
5	O1-C2-C3-C4 124°; C2-C3-C4-C5 100°; C4-C5-C6-F7 121°; C2-C3-C9-F10 -176°	2.12

O=C[C@@H](/C=C\C(F)F)C(F)F:

conformer	shape	energy above the lowest (kcal/mol)
1	O1-C2-C3-C4 -135°; C2-C3-C4-C5 -86°; C4-C5-C6-F7 23°; C2-C3-C9-F10 -72°	0.00
2	O1-C2-C3-C4 -98°; C2-C3-C4-C5 -98°; C4-C5-C6-F7 59°; C2-C3-C9-F10 -175°	0.17
3	O1-C2-C3-C4 6°; C2-C3-C4-C5 -141°; C4-C5-C6-F7 65°; C2-C3-C9-F10 -59°	0.29
4	O1-C2-C3-C4 15°; C2-C3-C4-C5 44°; C4-C5-C6-F7 36°; C2-C3-C9-F10 169°	0.37
5	O1-C2-C3-C4 16°; C2-C3-C4-C5 -63°; C4-C5-C6-F7 -31°; C2-C3-C9-F10 175°	0.63

CCO[C@@H]1CCCc2cc(C(F)(F)F)cc(Br)c21:

conformer	shape	energy above the lowest (kcal/mol)
1	C1-C2-O3-C4 -177°; C2-O3-C4-C5 -85°; C9-C10-C11-F12 -4°	0.00
2	C1-C2-O3-C4 179°; C2-O3-C4-C5 -172°; C9-C10-C11-F12 32°	1.53
3	C1-C2-O3-C4 74°; C2-O3-C4-C5 -99°; C9-C10-C11-F12 -10°	2.24
4	C1-C2-O3-C4 -174°; C2-O3-C4-C5 -80°; C9-C10-C11-F12 92°	2.25
5	C1-C2-O3-C4 -175°; C2-O3-C4-C5 -80°; C9-C10-C11-F12 65°	2.26

C1=C[C@@H](c2ccccc2)[C@@H](c2ccccc2)CC1:

conformer	shape	energy above the lowest (kcal/mol)
1	C2-C3-C4-C5 36°; C3-C10-C11-C12 91°	0.00
2	C2-C3-C4-C5 -152°; C3-C10-C11-C12 -131°	2.53

C1=C[C@@H](c2ccccc2)[C@H](c2ccccc2)CC1:

conformer	shape	energy above the lowest (kcal/mol)
1	C2-C3-C4-C5 -137°; C3-C10-C11-C12 107°	0.00
2	C2-C3-C4-C5 31°; C3-C10-C11-C12 154°	1.65